Conformers (computed, isolated molecules, atoms numbered as in the SMILES, hydrogens last, ±0.4 kJ/mol)

**FC(F)(F)O[C@H]1N[C@H]1Br**

{"conformer": "1", "shape": "F1-C2-O5-C6 177°; C2-O5-C6-N7 -171°", "delta_e_kj_per_mol": 0.00}
{"conformer": "2", "shape": "F1-C2-O5-C6 -64°; C2-O5-C6-N7 -175°", "delta_e_kj_per_mol": 0.28}

12
FC(F)(F)O[C@H]1N[C@H]1Br conformer 1, 0.00 kJ/mol
F 2.81 -0.57 -0.77
C 1.60 -0.08 -0.92
F 1.25 -0.20 -2.20
F 1.62 1.23 -0.65
O 0.77 -0.76 -0.10
C -0.56 -0.29 -0.11
N -1.35 -0.91 0.91
C -1.07 0.51 1.02
Br 0.05 1.06 2.45
H -0.96 -0.13 -1.10
H -2.30 -1.10 0.62
H -1.85 1.23 0.84

12
FC(F)(F)O[C@H]1N[C@H]1Br conformer 2, 0.28 kJ/mol
F 0.29 -2.07 1.46
C -0.47 -0.97 1.42
F -1.61 -1.22 2.02
F 0.19 -0.03 2.10
O -0.74 -0.59 0.15
C 0.39 -0.22 -0.60
N 0.09 0.29 -1.92
C 0.59 1.21 -0.90
Br -0.58 2.50 -0.12
H 1.21 -0.92 -0.52
H -0.91 0.39 -2.04
H 1.57 1.63 -1.07

**FC(F)(F)O[C@H]1N[C@H]1C1CC1**

{"conformer": "1", "shape": "F1-C2-O5-C6 58°; C2-O5-C6-N7 -163°; N7-C8-C9-C10 15°", "delta_e_kj_per_mol": 0.00}
{"conformer": "2", "shape": "F1-C2-O5-C6 -59°; C2-O5-C6-N7 91°; N7-C8-C9-C10 13°", "delta_e_kj_per_mol": 0.55}
{"conformer": "3", "shape": "F1-C2-O5-C6 58°; C2-O5-C6-N7 -168°; N7-C8-C9-C10 -100°", "delta_e_kj_per_mol": 7.20}
{"conformer": "4", "shape": "F1-C2-O5-C6 -62°; C2-O5-C6-N7 -167°; N7-C8-C9-C10 14°", "delta_e_kj_per_mol": 10.67}

19
FC(F)(F)O[C@H]1N[C@H]1C1CC1 conformer 1, 0.00 kJ/mol
F -1.92 -1.56 0.32
C -2.53 -0.37 0.24
F -3.18 -0.17 1.37
F -3.42 -0.46 -0.75
O -1.67 0.64 0.07
C -0.87 0.54 -1.09
N 0.28 1.39 -1.05
C 0.48 -0.07 -1.03
C 1.06 -0.65 0.21
C 1.11 0.14 1.48
C 2.38 -0.11 0.71
H -1.46 0.47 -2.00
H 0.46 1.80 -1.95
H 0.81 -0.53 -1.96
H 0.91 -1.72 0.30
H 0.70 1.14 1.45
H 0.96 -0.40 2.40
H 3.10 -0.81 1.10
H 2.79 0.73 0.17

19
FC(F)(F)O[C@H]1N[C@H]1C1CC1 conformer 2, 0.55 kJ/mol
F -1.91 0.30 2.42
C -0.66 -0.09 2.70
F -0.77 -1.25 3.37
F -0.11 0.80 3.50
O 0.11 -0.21 1.61
C -0.36 -1.12 0.65
N -1.23 -0.58 -0.37
C 0.14 -0.99 -0.72
C 1.07 0.10 -1.15
C 0.72 1.54 -0.92
C 0.68 0.97 -2.31
H -0.57 -2.10 1.07
H -1.92 -1.27 -0.65
H 0.25 -1.92 -1.26
H 2.12 -0.17 -1.07
H -0.23 1.74 -0.45
H 1.53 2.21 -0.67
H 1.45 1.25 -3.01
H -0.30 0.79 -2.74

19
FC(F)(F)O[C@H]1N[C@H]1C1CC1 conformer 3, 7.20 kJ/mol
F 1.90 1.29 0.50
C 2.36 0.91 -0.69
F 3.51 0.28 -0.52
F 2.58 2.02 -1.40
O 1.52 0.06 -1.32
C 0.21 0.57 -1.54
N -0.75 -0.41 -1.96
C -0.85 0.17 -0.60
C -0.55 -0.66 0.59
C -1.71 -1.23 1.37
C -0.89 -0.11 1.95
H 0.22 1.52 -2.07
H -0.33 -1.33 -1.90
H -1.70 0.84 -0.49
H 0.34 -1.26 0.53
H -2.70 -1.00 1.02
H -1.59 -2.22 1.79
H -1.35 0.87 1.99
H -0.22 -0.33 2.76

19
FC(F)(F)O[C@H]1N[C@H]1C1CC1 conformer 4, 10.67 kJ/mol
F -1.76 -2.32 2.03
C -1.53 -1.03 1.74
F -0.39 -0.70 2.35
F -2.51 -0.31 2.25
O -1.49 -0.81 0.41
C -0.46 -1.50 -0.28
N -0.22 -1.03 -1.62
C 0.79 -0.76 -0.57
C 1.05 0.61 -0.06
C 0.14 1.77 -0.32
C 1.46 1.69 -1.02
H -0.50 -2.57 -0.13
H -0.79 -0.20 -1.77
H 1.68 -1.36 -0.70
H 1.55 0.62 0.90
H -0.76 1.61 -0.90
H 0.02 2.49 0.48
H 2.24 2.37 -0.72
H 1.45 1.44 -2.07

**FC(F)(F)O[C@H]1N[C@@H]1C1CC1**

{"conformer": "1", "shape": "F1-C2-O5-C6 -59°; C2-O5-C6-N7 -161°; N7-C8-C9-C10 50°", "delta_e_kj_per_mol": 0.00}
{"conformer": "2", "shape": "F1-C2-O5-C6 -58°; C2-O5-C6-N7 -158°; N7-C8-C9-C10 -137°", "delta_e_kj_per_mol": 3.54}
{"conformer": "3", "shape": "F1-C2-O5-C6 -179°; C2-O5-C6-N7 -156°; N7-C8-C9-C10 101°", "delta_e_kj_per_mol": 4.01}
{"conformer": "4", "shape": "F1-C2-O5-C6 -59°; C2-O5-C6-N7 -160°; N7-C8-C9-C10 179°", "delta_e_kj_per_mol": 5.46}

19
FC(F)(F)O[C@H]1N[C@@H]1C1CC1 conformer 1, 0.00 kJ/mol
F -1.64 -1.55 2.66
C -2.34 -0.77 1.83
F -2.07 0.49 2.17
F -3.62 -1.00 2.03
O -2.06 -1.04 0.54
C -0.71 -0.87 0.17
N -0.49 -0.73 -1.24
C -0.29 0.44 -0.35
C 1.11 0.94 -0.22
C 1.91 1.20 -1.47
C 2.26 0.05 -0.57
H -0.04 -1.53 0.71
H -1.39 -0.66 -1.71
H -1.07 1.19 -0.37
H 1.25 1.63 0.60
H 1.44 0.96 -2.41
H 2.56 2.06 -1.48
H 3.15 0.13 0.03
H 2.03 -0.94 -0.94

19
FC(F)(F)O[C@H]1N[C@@H]1C1CC1 conformer 2, 3.54 kJ/mol
F 2.04 1.69 1.46
C 1.15 2.39 0.75
F 1.34 3.67 0.99
F 1.43 2.16 -0.54
O -0.12 2.09 1.07
C -0.45 0.72 0.89
N -1.86 0.52 0.76
C -0.98 0.27 -0.41
C -0.75 -1.11 -0.92
C 0.64 -1.53 -1.31
C -0.02 -2.15 -0.11
H 0.13 0.07 1.53
H -2.11 -0.35 1.20
H -1.08 1.04 -1.16
H -1.55 -1.48 -1.55
H 1.43 -0.82 -1.12
H 0.77 -2.13 -2.19
H -0.37 -3.17 -0.20
H 0.36 -1.89 0.86

19
FC(F)(F)O[C@H]1N[C@@H]1C1CC1 conformer 3, 4.01 kJ/mol
F -2.20 -0.93 3.43
C -1.70 -0.98 2.22
F -0.41 -1.32 2.31
F -2.30 -1.97 1.55
O -1.88 0.21 1.63
C -1.41 0.30 0.30
N -1.11 1.64 -0.09
C -0.01 0.66 0.03
C 0.68 0.15 -1.18
C 2.02 0.73 -1.54
C 1.93 -0.67 -1.00
H -1.94 -0.36 -0.37
H -1.37 1.79 -1.06
H 0.62 0.86 0.89
H 0.03 -0.13 -2.00
H 2.42 1.49 -0.89
H 2.26 0.85 -2.59
H 2.09 -1.49 -1.67
H 2.26 -0.84 0.02

19
FC(F)(F)O[C@H]1N[C@@H]1C1CC1 conformer 4, 5.46 kJ/mol
F -0.42 2.82 1.88
C -0.17 2.83 0.57
F 1.07 2.35 0.41
F -0.18 4.09 0.15
O -1.09 2.15 -0.13
C -1.22 0.79 0.23
N -1.83 -0.04 -0.78
C -0.38 -0.19 -0.49
C 0.05 -1.47 0.12
C 1.51 -1.67 0.40
C 0.84 -2.44 -0.71
H -1.56 0.65 1.25
H -1.97 0.51 -1.62
H 0.30 0.25 -1.20
H -0.66 -1.90 0.82
H 2.18 -0.87 0.12
H 1.79 -2.21 1.29
H 0.66 -3.49 -0.56
H 1.07 -2.15 -1.73